Computed isomers (gas phase, 298.15 K)

**C4H7BrO2S (±0.18 kcal/mol)**

{"isomer": "C[S@](=O)C[C@@H](Br)C=O", "delta_h_relative_to_the_lowest_isomer_listed_kcal_per_mol": 0.0}
{"isomer": "C[S@](=O)C[C@H](Br)C=O", "delta_h_relative_to_the_lowest_isomer_listed_kcal_per_mol": 0.4}

**C8H11NO2S (±0.5 kcal/mol)**

{"isomer": "O=C(CCO)NCc1cccs1", "delta_h_relative_to_the_lowest_isomer_listed_kcal_per_mol": 0.0}
{"isomer": "CC(=O)CCC(=O)SCCC#N", "delta_h_relative_to_the_lowest_isomer_listed_kcal_per_mol": 2.0}
{"isomer": "CSCNC(=O)Cc1ccco1", "delta_h_relative_to_the_lowest_isomer_listed_kcal_per_mol": 9.2}
{"isomer": "NCCSC(=O)Cc1ccco1", "delta_h_relative_to_the_lowest_isomer_listed_kcal_per_mol": 17.5}
{"isomer": "CC#CCC(=O)SCNC(C)=O", "delta_h_relative_to_the_lowest_isomer_listed_kcal_per_mol": 26.5}
{"isomer": "CC#CCC(=S)OCNC(C)=O", "delta_h_relative_to_the_lowest_isomer_listed_kcal_per_mol": 37.5}
{"isomer": "CC#CCOC(=S)CNC(C)=O", "delta_h_relative_to_the_lowest_isomer_listed_kcal_per_mol": 41.2}
{"isomer": "C#CCCOC(=S)CNC(C)=O", "delta_h_relative_to_the_lowest_isomer_listed_kcal_per_mol": 42.7}

**C15H11FN4O3 (±0.3 kcal/mol)**

{"isomer": "CC(=O)c1cc(C#N)ccc1/N=C/c1oncc1[C@H](F)C(N)=O", "delta_h_relative_to_the_lowest_isomer_listed_kcal_per_mol": 0.0}
{"isomer": "CC(=O)c1cc(C#N)ccc1/N=C\\c1oncc1[C@H](F)C(N)=O", "delta_h_relative_to_the_lowest_isomer_listed_kcal_per_mol": 1.3}

**C9H11N5O7S (±0.3 kcal/mol)**

{"isomer": "CC(=O)NS(=O)(=O)[C@H]1O[C@@]1(N)N(C#Cc1cnon1)C(O)O", "delta_h_relative_to_the_lowest_isomer_listed_kcal_per_mol": 0.0}
{"isomer": "CC(=O)NS(=O)(=O)[C@H]1O[C@]1(N)N(C#Cc1cnon1)C(O)O", "delta_h_relative_to_the_lowest_isomer_listed_kcal_per_mol": 0.4}

**C16H15N3O4 (±0.3 kcal/mol)**

{"isomer": "COC(=O)c1cnc([C@H](C)c2cccnc2C=O)c(/C=N/O)c1", "delta_h_relative_to_the_lowest_isomer_listed_kcal_per_mol": 0.0}
{"isomer": "COC(=O)c1cnc([C@H](C)c2cccnc2C=O)c(/C=N\\O)c1", "delta_h_relative_to_the_lowest_isomer_listed_kcal_per_mol": 1.3}

**C5H10FNO (±0.4 kcal/mol)**

{"isomer": "NCC[C@H](F)CC=O", "delta_h_relative_to_the_lowest_isomer_listed_kcal_per_mol": 0.0}
{"isomer": "C/N=C(\\F)CCOC", "delta_h_relative_to_the_lowest_isomer_listed_kcal_per_mol": 11.3}

**C8H14O2 (±0.2 kcal/mol)**

{"isomer": "CO[C@H]1C[C@H](C)CCC1=O", "delta_h_relative_to_the_lowest_isomer_listed_kcal_per_mol": 0.0}
{"isomer": "CO[C@H]1C[C@@H](C)CCC1=O", "delta_h_relative_to_the_lowest_isomer_listed_kcal_per_mol": 0.4}

**C19H23FS (±0.3 kcal/mol)**

{"isomer": "F[C@H]1CSCCC[C@@H]1CCCc1cccc2ccccc12", "delta_h_relative_to_the_lowest_isomer_listed_kcal_per_mol": 0.0}
{"isomer": "F[C@H]1CSCCC[C@H]1CCCc1cccc2ccccc12", "delta_h_relative_to_the_lowest_isomer_listed_kcal_per_mol": 0.8}